Computed geometry and vibrations (isolated molecules, Å, at the energy minimum)

C=C[C@H](OC/C=C/O)c1ccc(N)cc1, C12H15NO2

Harmonic vibrations (cm^-1): 17, 37, 58, 62, 90, 117, 166, 179, 219, 232, 274, 300, 347, 360, 385, 412, 416, 424, 453, 502, 541, 584, 594, 642, 650, 671, 748, 811, 824, 832, 846, 859, 938, 939, 952, 971, 977, 984, 1001, 1012, 1033, 1084, 1098, 1122, 1142, 1150, 1179, 1194, 1234, 1250, 1291, 1304, 1308, 1313, 1334, 1344, 1353, 1375, 1383, 1422, 1462, 1473, 1501, 1556, 1635, 1656, 1674, 1694, 1721, 3016, 3022, 3098, 3143, 3148, 3163, 3163, 3168, 3180, 3188, 3197, 3237, 3566, 3667, 3823
Zero-point energy: 654.9 kJ/mol
Entropy at 298.15 K (vibrations below 60 cm^-1 counted as 60): 517.1 J/(mol K)
Rotational constants (GHz): 0.715, 0.387, 0.309

30
C=C[C@H](OC/C=C/O)c1ccc(N)cc1
C 1.9895 2.2029 0.7423
H -0.2613 -3.7058 0.8147
H 1.6920 0.1480 1.2123
H -0.1045 0.6039 -4.5825
H 3.3178 0.5289 0.6300
H 0.4755 1.9051 2.1905
C 1.0692 2.6052 1.6182
C 0.1751 -1.8187 -0.1058
C 0.5970 0.4299 -1.1772
C -0.0343 0.8950 -3.5447
C -0.2459 -0.5111 -0.3460
C -0.6077 -2.6973 0.6275
C 2.2607 0.7544 0.5003
H 1.3012 4.4785 1.4011
H 0.2320 1.4513 -1.0253
H -2.4365 -4.1337 1.7385
C -1.8448 -2.2911 1.1350
H 1.1353 -2.1431 -0.4855
C 0.5065 0.0909 -2.6329
O 1.9761 0.3492 -0.8356
H 2.5565 2.9285 0.1681
N -2.6093 -3.1590 1.9200
H 0.8965 -0.8813 -2.9122
C -2.2668 -0.9819 0.9032
H -3.2144 -0.6472 1.3057
O 0.7481 3.8907 1.9222
H -0.4238 1.8674 -3.2727
H -3.5957 -2.9601 1.9107
C -1.4711 -0.1070 0.1732
H -1.8128 0.9073 0.0067

C=C[C@H](OC/C=C\O)c1ccc(N)cc1, C12H15NO2

Harmonic vibrations (cm^-1): 12, 31, 49, 74, 81, 123, 147, 176, 190, 247, 285, 344, 352, 382, 390, 414, 419, 450, 497, 560, 584, 619, 649, 664, 683, 728, 744, 809, 823, 832, 840, 863, 924, 952, 960, 962, 976, 997, 1022, 1025, 1033, 1046, 1076, 1095, 1102, 1144, 1156, 1196, 1234, 1262, 1267, 1306, 1310, 1326, 1336, 1356, 1387, 1394, 1445, 1454, 1466, 1474, 1521, 1560, 1635, 1658, 1675, 1692, 1728, 2972, 2982, 3015, 3150, 3164, 3165, 3172, 3182, 3188, 3192, 3209, 3244, 3570, 3674, 3682
Zero-point energy: 656.6 kJ/mol
Entropy at 298.15 K (vibrations below 60 cm^-1 counted as 60): 512.4 J/(mol K)
Rotational constants (GHz): 0.919, 0.353, 0.306

30
C=C[C@H](OC/C=C\O)c1ccc(N)cc1
H -1.8760 3.9240 -2.2241
H -0.3228 1.1019 1.1390
C -2.3180 -1.6650 1.4076
C -1.0450 -2.0309 1.2786
H -1.2245 3.0408 -0.0811
H -1.9028 0.5642 -3.5074
H 1.5579 -0.4917 2.6687
C 3.3489 -0.0553 2.3129
C 3.3692 -0.3868 1.0183
C -0.0771 -1.4625 0.2799
C 2.2293 -0.8905 0.1949
H -2.9547 -2.1365 2.1419
H 0.1805 -2.2520 -0.4398
C -1.1752 2.0737 -0.5649
H -0.6308 -2.8053 1.9140
H -0.9888 -1.3667 -2.2840
N -2.1897 3.0257 -2.5510
H 2.5066 -1.8174 -0.3222
C -1.6268 1.9391 -1.8814
H 4.3086 -0.2624 0.4985
H 4.2400 0.3160 2.7982
H 1.9622 -0.1558 -0.5730
C -1.5572 0.6854 -2.4888
H -2.7520 -0.8945 0.7855
O 2.3009 -0.1217 3.1671
O 1.1000 -1.1447 1.0214
C -0.5988 -0.2737 -0.4829
C -1.0429 -0.4024 -1.7939
H -2.1488 2.9642 -3.5542
C -0.6721 0.9807 0.1222

C=C[C@H](OC/C=C/O)c1ccco1, C10H12O3

Harmonic vibrations (cm^-1): 20, 36, 57, 76, 108, 138, 161, 208, 261, 306, 341, 349, 389, 452, 479, 493, 574, 610, 660, 667, 744, 818, 824, 841, 880, 898, 915, 950, 964, 972, 978, 1016, 1023, 1029, 1102, 1107, 1127, 1153, 1157, 1176, 1238, 1246, 1257, 1306, 1311, 1337, 1342, 1361, 1383, 1422, 1426, 1460, 1502, 1551, 1644, 1688, 1721, 3006, 3029, 3103, 3141, 3151, 3162, 3198, 3236, 3261, 3282, 3293, 3821
Zero-point energy: 532.0 kJ/mol
Entropy at 298.15 K (vibrations below 60 cm^-1 counted as 60): 477.2 J/(mol K)
Rotational constants (GHz): 1.401, 0.408, 0.388

25
C=C[C@H](OC/C=C/O)c1ccco1
H 3.4476 -0.8226 0.7491
C 0.1710 0.2502 0.2363
C -1.6675 2.2380 2.7708
O -0.4823 -3.4068 -2.6067
O -0.4406 0.3838 2.5748
C -0.5328 0.9576 1.3447
O -0.1952 0.9349 -0.9491
H -0.0066 0.9759 -2.9343
C -1.2686 2.0939 1.4005
C -0.5391 -1.0156 -2.3615
H 1.9052 -1.8297 0.5873
C 0.0871 -2.1918 -2.3991
H -1.6160 -0.9615 -2.4830
C 2.3790 -0.8561 0.5937
H 1.2791 0.0679 -2.1295
H -1.4292 -3.2908 -2.7217
H 2.1298 1.2312 0.4450
C -1.1402 1.1800 3.4300
C 0.2025 0.2611 -2.1408
H -0.1753 -0.7896 0.2008
C 1.6611 0.2535 0.4351
H 1.1570 -2.2771 -2.2661
H -2.2657 3.0209 3.2012
H -1.4965 2.7338 0.5684
H -1.1639 0.8590 4.4543

C=C[C@H](OC/C=C\O)c1ccco1, C10H12O3

Harmonic vibrations (cm^-1): 27, 47, 60, 70, 108, 120, 167, 242, 263, 311, 373, 393, 440, 461, 519, 610, 644, 718, 724, 737, 756, 802, 811, 828, 882, 898, 908, 924, 955, 959, 968, 983, 1015, 1029, 1040, 1067, 1100, 1129, 1184, 1188, 1240, 1250, 1276, 1291, 1313, 1331, 1356, 1376, 1422, 1426, 1448, 1467, 1502, 1546, 1639, 1697, 1708, 3036, 3043, 3083, 3147, 3181, 3194, 3214, 3242, 3257, 3268, 3292, 3643
Zero-point energy: 534.4 kJ/mol
Entropy at 298.15 K (vibrations below 60 cm^-1 counted as 60): 470.6 J/(mol K)
Rotational constants (GHz): 1.309, 0.556, 0.452

25
C=C[C@H](OC/C=C\O)c1ccco1
H 1.9698 -0.5091 0.4038
C 2.1144 0.8973 -1.2076
H 0.3549 0.0115 -2.6439
C 1.7857 -0.4664 -0.6721
C -2.6721 0.2313 -1.4699
H -3.6210 -0.1195 -1.8482
H 1.8414 2.3980 -2.6759
H -0.6677 -2.4407 3.5923
C -0.5491 -0.1154 -0.2299
C -0.0867 0.5101 2.2577
H 2.3966 -1.2356 -1.1455
H 0.0658 0.0421 4.4601
O 0.4398 -0.8644 -0.9521
C -0.5014 -1.5211 3.0630
H -0.4130 0.9528 -0.4232
C -0.4252 -0.3209 1.2390
H -2.3921 1.2527 -1.6910
H 0.1685 1.5509 2.1621
C 1.5645 1.4203 -2.3089
O -0.6821 -1.5706 1.7173
C -0.1390 -0.2756 3.4538
H 2.8565 1.4872 -0.6897
O 0.6150 0.8393 -3.0784
H -2.1487 -1.5901 -0.5505
C -1.8746 -0.5644 -0.7621

C=C[C@H](OC/C=C/O)c1ccncc1, C11H13NO2

Harmonic vibrations (cm^-1): 19, 26, 55, 83, 106, 145, 154, 210, 256, 290, 329, 338, 363, 384, 452, 463, 480, 536, 574, 639, 677, 701, 754, 816, 825, 881, 895, 946, 951, 966, 976, 984, 1006, 1008, 1019, 1026, 1090, 1097, 1109, 1127, 1154, 1160, 1222, 1243, 1250, 1273, 1306, 1308, 1329, 1341, 1353, 1372, 1384, 1423, 1441, 1459, 1502, 1530, 1610, 1648, 1686, 1721, 3006, 3030, 3105, 3139, 3151, 3160, 3170, 3172, 3190, 3196, 3228, 3235, 3821
Zero-point energy: 580.6 kJ/mol
Entropy at 298.15 K (vibrations below 60 cm^-1 counted as 60): 487.0 J/(mol K)
Rotational constants (GHz): 1.254, 0.342, 0.326

27
C=C[C@H](OC/C=C/O)c1ccncc1
O -1.0957 0.6768 0.6420
H 1.3554 4.4084 -0.9194
C -0.7769 -1.9728 -1.5937
C 0.5754 2.4447 -0.5382
H -0.1320 -2.5944 -0.9850
C 1.4713 3.3477 -1.1030
C 2.6498 1.6917 -2.1151
H -2.6134 0.3963 1.9071
H -2.3866 -0.9456 0.7789
H -1.2985 -2.4477 -2.4119
H -0.2344 2.7872 0.0866
H 3.4852 1.4170 -2.7462
H -1.3967 -2.8981 1.6496
H -1.5563 -0.0503 -1.9531
C -0.9076 -0.6711 -1.3451
H -0.5444 -0.3797 3.1986
C -0.1847 0.0388 -0.2345
H 0.1855 -2.4852 3.9409
C 0.7448 1.0902 -0.7916
O -0.2108 -3.0551 3.2764
C -0.9181 -2.2904 2.4059
N 2.4977 2.9990 -1.8797
H 1.9828 -0.3284 -1.8437
H 0.4127 -0.6954 0.3185
C 1.8109 0.7125 -1.6044
C -1.0480 -0.9640 2.4354
C -1.8673 -0.2319 1.4248

C=C[C@H](OC/C=C\OC(C)=O)C(C)=O, C10H14O4

Harmonic vibrations (cm^-1): 35, 41, 57, 73, 92, 110, 119, 141, 159, 173, 189, 205, 238, 294, 335, 400, 427, 436, 446, 532, 551, 597, 609, 642, 670, 751, 761, 845, 894, 927, 951, 964, 968, 984, 1006, 1016, 1027, 1050, 1062, 1073, 1075, 1133, 1188, 1248, 1268, 1274, 1280, 1311, 1320, 1378, 1392, 1406, 1417, 1424, 1439, 1467, 1474, 1485, 1490, 1498, 1686, 1736, 1772, 1823, 3004, 3044, 3053, 3062, 3073, 3128, 3138, 3153, 3167, 3173, 3174, 3182, 3234, 3248
Zero-point energy: 596.2 kJ/mol
Entropy at 298.15 K (vibrations below 60 cm^-1 counted as 60): 527.7 J/(mol K)
Rotational constants (GHz): 1.008, 0.522, 0.391

28
C=C[C@H](OC/C=C\OC(C)=O)C(C)=O
O 0.3849 0.3347 2.4084
C -0.2735 0.8548 -2.0788
C -1.4178 3.2909 -0.0342
H 2.3309 -1.5443 -2.0280
C 1.4494 -1.0209 -1.6938
H -1.0476 0.6388 -2.8166
C 0.9294 0.0046 -2.3632
H 1.4510 -3.7792 1.7780
H 0.9958 -2.0814 2.0745
H -1.8890 -0.7682 2.5440
H -0.1014 -3.1314 1.1864
H -2.0576 2.8212 -0.7681
C -1.7407 -0.3483 1.5541
H 1.4567 0.2609 -3.2737
O 2.6127 -2.9939 -0.3659
C 1.6149 -2.5140 0.0921
H 0.0029 1.9082 -2.2022
H 0.9552 1.0546 0.0577
H -1.7556 -1.1286 0.7945
O -0.8774 0.6519 -0.8202
C 0.9479 -2.9105 1.3698
O 0.9230 -1.4941 -0.5095
C -0.1155 1.1703 0.2469
H 0.2112 3.0802 1.2821
C -0.4239 2.6158 0.5376
H -2.5417 0.3471 1.3051
H -1.6057 4.3232 0.2205
C -0.4187 0.3576 1.5024